Geometry, computed (isolated molecules, Å, at the energy minimum)

13
C3H6BrNOS
O -0.442 1.646 1.057
C 1.761 0.202 -0.412
C -1.796 -0.582 0.919
H 0.006 1.144 -1.289
C 0.564 0.215 -1.270
H -1.678 -1.659 1.001
H -2.072 -0.289 -0.092
H -2.530 -0.214 1.632
N 0.588 -0.520 0.012
H 2.028 1.109 0.111
Br 3.294 -0.841 -0.853
H 0.522 -0.423 -2.139
S -0.245 0.211 1.322

Structure: C[S@](=O)[N@@]1C[C@@H]1Br